Enthalpies of homolysis of Fc1cc(-c2ccccc2)no1 (calculated, isolated molecules, 298.15 K, ±2 kJ/mol):

bond	radicals formed	enthalpy of homolysis (kJ/mol)
C-F	fluorine atom ([F]) + [c]1cc(-c2ccccc2)no1	541
C-C	Fc1c[c]no1 + phenyl radical ([c]1ccccc1)	516
C-H	Fc1[c]c(-c2ccccc2)no1 + hydrogen atom ([H])	512
C-H	Fc1cc(-c2[c]cccc2)no1 + hydrogen atom ([H])	478
C-H	Fc1cc(-c2cc[c]cc2)no1 + hydrogen atom ([H])	473
C-H	Fc1cc(-c2c[c]ccc2)no1 + hydrogen atom ([H])	472